Computed geometry (isolated molecules, Å, at the energy minimum):

22
C9H11NO
H 3.6262 2.1639 1.5155
H 2.4671 2.8247 2.6881
H -2.8322 0.2917 -0.1296
C -2.0821 -1.5135 -0.9834
C -0.6436 1.4803 0.7516
H 1.1737 -2.4165 -1.0596
C 2.6530 2.6292 1.6309
C -1.9471 -0.2980 -0.3319
H -0.2630 -3.8531 -2.3502
N -1.0882 -3.5485 -1.8607
H -1.9058 -3.6412 -2.4404
C 0.4172 2.1570 1.2114
C 0.4231 -0.6020 -0.2095
H 2.6323 3.5693 1.0776
C -0.9584 -2.2927 -1.2589
C -0.6986 0.1905 0.0711
C 0.2926 -1.8194 -0.8601
H 0.2886 3.1149 1.7020
H -1.5939 1.9709 0.9172
O 1.6995 1.7180 1.1119
H -3.0630 -1.8643 -1.2776
H 1.4028 -0.2611 0.0848
SMILES: CO/C=C\c1ccc(N)cc1

50
C16H27N2OPS3
N 0.1846 -0.6081 -1.0407
C 1.6225 -2.3421 -4.6076
H 1.0272 0.9787 5.5975
C 1.1121 -3.1811 -3.4270
H -1.8364 -1.1419 -0.8499
H 1.2165 1.0747 -0.3143
S -1.8577 -0.0494 -2.9733
C 1.7764 0.6706 2.2174
N 0.3147 -2.4018 -2.5041
C -1.4563 0.9699 -0.5909
C -1.2130 -0.3570 -1.2930
S 0.4250 -2.4146 -5.9973
H 0.8803 -5.0042 -4.5702
C -2.9405 1.2042 -0.7508
H -1.1281 -0.0725 1.2434
C -3.1935 1.0227 -2.2665
C 0.5252 1.3700 2.7700
H 2.5603 -2.7408 -4.9882
H -3.2575 2.1960 -0.4325
H -0.4704 3.8112 5.4864
H 1.7706 -1.3117 -4.2953
H -0.0501 0.6439 3.3599
C -0.6662 0.7500 0.6820
H -1.3110 2.2828 2.0548
C -0.6233 3.1657 4.6219
H 1.9685 -3.5615 -2.8728
C 0.2717 -4.3286 -3.9713
H -4.1586 0.5682 -2.4701
C 1.4805 -0.4175 1.1765
H 2.6697 1.3851 5.0543
H 2.4238 1.4244 1.7573
H -3.5067 0.4661 -0.1804
C 0.6492 0.2245 0.0849
H 0.1147 2.7067 1.1104
H -1.2319 3.7144 3.9052
O 2.1785 -1.6088 -1.4645
H -0.6117 -2.1681 -2.8348
P 1.0161 2.7579 3.8946
C 1.6929 1.7937 5.3059
H 2.4060 -0.8217 0.7758
C -0.3813 1.8872 1.6416
C 0.9731 -1.5333 -1.6610
H 2.3448 0.2341 3.0395
H -1.1619 2.2711 4.9413
H -0.9296 1.7330 -1.1756
H -0.2270 -4.8743 -3.1723
H -3.1405 1.9749 -2.7890
H 0.9199 -1.2413 1.6273
S -0.9940 -3.5641 -5.0110
H 1.8227 2.4626 6.1562
SMILES: CP(C)[C@@H]1CC[C@@H]2[C@@H](C1)[C@@H]1CCS[C@H]1N2C(=O)NC1CSSC1

50
C16H27N2OPS3
C -4.4615 1.2901 2.3682
H -5.3743 1.1550 2.9476
H 3.1915 0.4876 -0.7719
H -3.2535 -0.1442 -1.7151
H -5.5074 0.9310 -0.3193
H 3.7792 -0.8140 -3.3284
C 0.9351 -0.4506 3.1567
C -1.1463 -0.5313 -1.4119
H 0.6950 0.6130 3.1874
C -0.2980 -1.2858 -0.3880
H -1.6385 0.6485 2.1873
S 4.9512 2.1915 -1.5895
H -1.4289 -1.7237 1.4261
H -6.4706 -0.1610 0.6946
H 5.7385 0.7003 -3.3142
C 3.0711 1.1864 -3.6013
C -0.7387 -0.9568 1.0705
H 1.9922 1.0584 -3.5931
H 3.4342 1.1367 -4.6257
C 2.4606 -0.6591 3.2733
C 3.7390 0.1080 -2.7489
H 2.9453 0.1358 3.8330
H -3.6463 1.4581 3.0709
H 1.4236 0.7242 0.8523
C -1.4384 0.3946 1.1435
H -0.3965 -2.3581 -0.5718
N 3.0242 -0.1655 -1.5244
H 5.6398 -0.0775 -1.7092
N 1.1413 -0.9276 -0.4173
C 1.8175 -0.8192 -1.5993
S 3.1820 -0.7246 1.5679
C 0.5907 -1.0352 1.8051
C -5.5230 -0.0454 0.1695
H -4.5721 2.1722 1.7347
H -2.9054 -1.5305 -0.7064
S 3.4923 2.8424 -2.9401
C 5.1419 0.5902 -2.4104
O 1.4004 -1.3021 -2.6439
H -0.7788 1.1767 0.7592
C -2.5921 -0.5033 -0.9274
H -1.0571 -1.0035 -2.3858
H 2.6871 -1.6095 3.7510
C -2.7444 0.3784 0.3268
H -5.4641 -0.8245 -0.5885
P -4.1462 -0.2233 1.3731
H 0.4202 -0.9398 3.9823
C 1.5484 -0.3653 0.8420
H 0.8851 -2.0900 1.8150
H -0.7701 0.4907 -1.5176
H -2.9755 1.4014 0.0118
SMILES: CP(C)[C@@H]1CC[C@@H]2[C@H](C1)[C@@H]1CCS[C@H]1N2C(=O)NC1CSSC1

32
C10H11B2N5O4
H 0.7685 -2.5720 -1.4019
H 3.0728 -2.1510 -0.8874
H -3.8078 -3.7125 1.4819
O -1.8263 3.5923 -1.5628
C -1.9273 -2.4553 1.4939
C 2.8227 1.1335 -0.9944
H 0.7918 5.3493 -1.2646
C 0.2899 -1.0133 1.3774
C -3.0934 -3.0947 1.9967
O -0.9753 0.9909 -1.4422
O 0.4355 2.9350 -1.3095
C -1.3806 -1.7875 2.6024
C 1.5140 0.6965 -1.1579
H -0.3169 -1.2549 -1.8386
N -2.2023 -2.0468 3.6461
H -2.1195 -1.7354 4.5953
B 0.2512 1.5617 -1.3157
H 1.2004 -0.4363 1.2827
C 0.4218 -1.5806 -1.1119
H 4.7261 -0.0071 -0.7289
N 1.5583 -0.6872 -1.1335
N -1.3527 -2.3974 0.2835
H -2.3883 4.3660 -1.6193
N -3.2405 -2.8388 3.2835
H -1.6750 1.6491 -1.5248
C -0.2471 -1.6688 0.2401
C 3.6584 0.0068 -0.8590
H 3.1216 2.1677 -0.9858
O -0.1527 5.2318 -1.3717
B -0.5018 3.9177 -1.4137
N -0.2664 -1.0579 2.5827
C 2.8408 -1.1008 -0.9426
SMILES: OB(O)OB(O)c1cccn1Cc1cnc2[nH]ncc2n1